Relaxed molecules, calculated positions (pm). Atoms in no particular order

atom	x (pm)	y (pm)	z (pm)
O1	-139.7	-276.3	3.7
F2	145.8	435.3	-59.8
H3	-234.0	-38.3	-0.3
H4	-144.5	116.5	-181.6
H5	-59.6	-145.3	-136.5
H6	165.1	298.5	158.2
O7	81.3	-204.8	161.7
C8	97.4	257.0	85.1
C9	-63.6	-160.9	-28.3
C10	-60.3	87.0	13.8
H11	41.1	87.0	202.7
C12	78.8	321.4	-35.7
H13	-19.2	326.7	-225.5
C14	140.4	-292.6	-51.6
C15	27.3	139.4	109.0
N16	179.5	-382.9	-112.4
H17	138.6	-90.8	5.4
H18	13.4	-271.1	178.7
C19	-7.1	272.9	-132.7
H20	-113.2	-348.1	-54.5
C21	-132.3	-42.7	38.6
C22	79.6	-180.5	23.4
C23	-76.4	155.2	-106.8
H24	-138.8	-62.8	145.4

Bonds of each atom but hydrogen, with their lengths:
O1: C9 141.9, H20 96.1
F2: C12 134.3
O7: H18 96.4, C22 140.4
C8: H6 107.9, C12 138.2, C15 139.0
C9: O1 141.9, H5 109.4, C21 152.2, C22 153.5
C10: C15 139.6, C21 150.4, C23 139.5
C12: F2 134.3, C8 138.2, C19 138.3
C14: N16 115.7, C22 147.9
C15: C8 139.0, C10 139.6, H11 108.2
N16: C14 115.7
C19: C12 138.3, H13 107.9, C23 139.0
C21: H3 109.0, C9 152.2, C10 150.4, H24 108.9
C22: O7 140.4, C9 153.5, C14 147.9, H17 108.9
C23: H4 108.3, C10 139.5, C19 139.0

Triple bond: C14#N16
Aromatic bonds: C8:C12, C8:C15, C10:C15, C10:C23, C12:C19, C19:C23

C22 [C@H]: H17, O7, C9 anticlockwise seen from C14
C9 [C@@H]: H5, O1, C21 clockwise seen from C22

SMILES: N#C[C@H](O)[C@@H](O)Cc1ccc(F)cc1

Atoms in the order of the SMILES: N16, C14, C22, O7, C9, O1, C21, C10, C15, C8, C12, F2, C19, C23


atom	x (pm)	y (pm)	z (pm)
H1	63.0	-217.8	-128.9
H2	-191.2	254.1	-6.9
H3	233.0	-52.9	-86.7
H4	-148.5	203.7	-172.0
H5	165.7	-8.7	69.0
Cl6	-20.4	-228.3	322.3
C7	-61.9	-125.4	180.4
H8	-6.2	-33.2	190.4
H9	143.2	169.3	-105.3
C10	-32.9	-197.6	53.8
C11	139.6	-34.4	-33.7
H12	-167.8	-103.5	190.0
C13	72.3	86.0	-97.3
O14	-37.0	123.8	-16.8
H15	-45.3	319.4	-84.8
C16	-108.7	230.8	-73.7
C17	54.2	-157.7	-39.1
H18	-88.6	-289.1	38.0
H19	37.5	61.5	-198.5

Bonds of each atom but hydrogen, with their lengths:
Cl6: C7 180.1
C7: Cl6 180.1, H8 108.2, C10 148.6, H12 108.6
C10: C7 148.6, C17 133.4, H18 108.3
C11: H3 109.0, H5 109.0, C13 151.9, C17 150.1
C13: H9 109.7, C11 151.9, O14 140.9, H19 109.8
O14: C13 140.9, C16 140.8
C16: H2 108.7, H4 109.5, O14 140.8, H15 109.5
C17: H1 108.4, C10 133.4, C11 150.1

Double bond: C10=C17

C17=C10 Z: C11 and C7 on the same side

SMILES: COCC/C=C\CCl

Atoms in the order of the SMILES: C16, O14, C13, C11, C17, C10, C7, Cl6


atom	x (pm)	y (pm)	z (pm)
O1	-160.7	21.8	53.7
H2	85.8	62.6	104.7
H3	42.4	-27.9	-206.5
C4	45.6	-170.5	-47.4
C5	-25.6	-61.3	-127.9
H6	75.4	303.9	155.0
H7	-111.5	131.6	-114.4
H8	-71.3	-289.1	243.4
N9	-5.4	-252.0	177.2
H10	132.6	-129.2	3.4
H11	-170.0	-190.0	-142.5
C12	-4.2	255.8	98.2
O13	-141.2	-111.9	-192.4
H14	211.7	79.7	-108.2
C15	-46.9	-241.4	48.9
H16	-85.6	231.5	166.0
H17	67.3	-192.2	211.5
H18	237.0	226.4	-14.4
C19	-65.7	60.4	-44.5
H20	80.7	-246.5	-117.3
H21	-41.2	327.7	24.9
O22	-151.0	-293.0	10.1
C23	48.1	131.0	28.0
H24	-232.5	-22.0	6.9
C25	161.9	167.3	-66.8
H26	124.8	227.2	-150.0

Bonds of each atom but hydrogen, with their lengths:
O1: C19 142.0, H24 96.2
C4: C5 153.2, H10 108.9, C15 151.2, H20 109.1
C5: H3 109.2, C4 153.2, O13 141.7, C19 152.9
N9: H8 100.5, C15 135.3, H17 100.2
C12: H6 109.0, H16 108.7, H21 109.1, C23 152.4
O13: C5 141.7, H11 97.1
C15: C4 151.2, N9 135.3, O22 122.5
C19: O1 142.0, C5 152.9, H7 109.8, C23 152.3
O22: C15 122.5
C23: H2 109.5, C12 152.4, C19 152.3, C25 152.5
C25: H14 108.9, H18 109.0, C23 152.5, H26 109.0

Double bond: C15=O22

C19 [C@H]: H7, O1, C5 anticlockwise seen from C23
C5 [C@H]: H3, O13, C4 anticlockwise seen from C19

SMILES: CC(C)[C@H](O)[C@H](O)CC(N)=O

Atoms in the order of the SMILES: C12, C23, C25, C19, O1, C5, O13, C4, C15, N9, O22


atom	x (pm)	y (pm)	z (pm)
H1	-39.6	-43.4	291.0
C2	121.2	-104.8	-257.6
H3	188.5	62.4	14.1
H4	182.4	-117.0	-458.9
H5	-112.6	23.1	-19.1
H6	-94.3	220.6	142.7
C7	96.3	29.0	-32.0
C8	-95.3	45.3	262.8
H9	-253.8	4.7	395.7
H10	38.0	-210.3	-419.5
C11	108.0	-43.6	-154.2
H12	66.2	164.0	188.7
H13	-270.5	157.9	293.6
C14	135.3	-178.8	-382.6
C15	-33.0	131.3	156.6
C16	-20.7	57.2	26.9
C17	-212.6	70.5	320.4
H18	196.6	-267.6	-368.3

Bonds of each atom but hydrogen, with their lengths:
C2: C11 120.9, C14 145.9
C7: H3 108.4, C11 142.6, C16 134.0
C8: H1 108.5, C15 150.2, C17 133.1
C11: C2 120.9, C7 142.6
C14: C2 145.9, H4 108.9, H10 108.7, H18 108.8
C15: H6 109.2, C8 150.2, H12 109.3, C16 149.9
C16: H5 108.3, C7 134.0, C15 149.9
C17: C8 133.1, H9 108.2, H13 108.2

Double bonds: C7=C16, C8=C17
Triple bond: C2#C11

C16=C7 E: C15 and C11 on opposite sides

SMILES: C=CC/C=C/C#CC

Atoms in the order of the SMILES: C17, C8, C15, C16, C7, C11, C2, C14